Calculated conformers (gas phase, atoms numbered as in the SMILES, hydrogens last, ±0.1 kcal/mol)

**CC(=O)C[C@@H]1CC[C@H](C2CCC2)C1**

| conformer | shape | relative energy (kcal/mol) |
| --- | --- | --- |
| 1 | C1-C2-C4-C5 -171°; C2-C4-C5-C6 -175°; C7-C8-C9-C10 72° | 0.00 |
| 2 | C1-C2-C4-C5 174°; C2-C4-C5-C6 -69°; C7-C8-C9-C10 175° | 0.03 |
| 3 | C1-C2-C4-C5 173°; C2-C4-C5-C6 -69°; C7-C8-C9-C10 57° | 0.49 |
| 4 | C1-C2-C4-C5 64°; C2-C4-C5-C6 175°; C7-C8-C9-C10 72° | 0.69 |
| 5 | C1-C2-C4-C5 -170°; C2-C4-C5-C6 -176°; C7-C8-C9-C10 -61° | 0.85 |

**CC(=O)OCC(=O)[C@@H](O)Br**

| conformer | shape | relative energy (kcal/mol) |
| --- | --- | --- |
| 1 | C1-C2-O4-C5 180°; C2-O4-C5-C6 60°; O4-C5-C6-O7 43°; C5-C6-C8-O9 174°; C6-C8-O9-H17 18°; hydrogen bond O9-H···O7 2.06 Å | 0.00 |
| 2 | C1-C2-O4-C5 -176°; C2-O4-C5-C6 -67°; O4-C5-C6-O7 163°; C5-C6-C8-O9 171°; C6-C8-O9-H17 21°; hydrogen bond O9-H···O7 2.04 Å | 0.69 |
| 3 | C1-C2-O4-C5 -173°; C2-O4-C5-C6 131°; O4-C5-C6-O7 166°; C5-C6-C8-O9 170°; C6-C8-O9-H17 22°; hydrogen bond O9-H···O7 2.06 Å | 0.86 |
| 4 | C1-C2-O4-C5 175°; C2-O4-C5-C6 -76°; O4-C5-C6-O7 2°; C5-C6-C8-O9 164°; C6-C8-O9-H17 24°; hydrogen bond O9-H···O7 2.07 Å | 1.58 |

**N[C@@H]1[C@@H](C(=O)OC2CCCCC2)[C@H](C(=O)O)CC1(F)F**

| conformer | shape | relative energy (kcal/mol) |
| --- | --- | --- |
| 1 | H21-N1-C2-C3 65°; C2-C3-C4-O5 75°; C3-C4-O6-C7 176°; C4-O6-C7-C8 -80°; C3-C13-C14-O15 8°; O6 on C7 equatorial | 0.00 |
| 2 | H21-N1-C2-C3 170°; C2-C3-C4-O5 129°; C3-C4-O6-C7 -178°; C4-O6-C7-C8 82°; C3-C13-C14-O15 -143°; O6 on C7 axial | 0.99 |
| 3 | H21-N1-C2-C3 -59°; C2-C3-C4-O5 115°; C3-C4-O6-C7 176°; C4-O6-C7-C8 157°; C3-C13-C14-O15 11°; O6 on C7 equatorial | 1.00 |
| 4 | H21-N1-C2-C3 -167°; C2-C3-C4-O5 40°; C3-C4-O6-C7 -176°; C4-O6-C7-C8 153°; C3-C13-C14-O15 105°; O6 on C7 equatorial | 1.11 |
| 5 | H21-N1-C2-C3 72°; C2-C3-C4-O5 178°; C3-C4-O6-C7 -180°; C4-O6-C7-C8 62°; C3-C13-C14-O15 -128°; O6 on C7 equatorial; hydrogen bond O16-H···O5 1.77 Å | 3.09 |

**N[C@@H]1[C@H](C(=O)OC2CCCCC2)[C@H](C(=O)O)CC1(F)F**

| conformer | shape | relative energy (kcal/mol) |
| --- | --- | --- |
| 1 | H21-N1-C2-C3 52°; C2-C3-C4-O5 -118°; C3-C4-O6-C7 -174°; C4-O6-C7-C8 -158°; C3-C13-C14-O15 -71°; O6 on C7 equatorial; hydrogen bond N1-H···O15 2.12 Å | 0.00 |
| 2 | H21-N1-C2-C3 173°; C2-C3-C4-O5 -119°; C3-C4-O6-C7 -177°; C4-O6-C7-C8 -83°; C3-C13-C14-O15 -71°; O6 on C7 axial; hydrogen bond N1-H···O15 2.12 Å | 0.57 |
| 3 | H21-N1-C2-C3 165°; C2-C3-C4-O5 14°; C3-C4-O6-C7 174°; C4-O6-C7-C8 -153°; C3-C13-C14-O15 130°; hydrogen bond N1-H···O5 2.22 Å; hydrogen bond O16-H···N1 1.79 Å | 2.68 |
| 4 | H21-N1-C2-C3 -164°; C2-C3-C4-O5 144°; C3-C4-O6-C7 180°; C4-O6-C7-C8 81°; C3-C13-C14-O15 98°; O6 on C7 equatorial | 3.08 |
| 5 | H21-N1-C2-C3 172°; C2-C3-C4-O5 -156°; C3-C4-O6-C7 176°; C4-O6-C7-C8 -81°; C3-C13-C14-O15 129°; O6 on C7 equatorial | 3.69 |

**C=C[C@@H](C[C@H](C=C)C(C)(C)C)c1ccco1**

| conformer | shape | relative energy (kcal/mol) |
| --- | --- | --- |
| 1 | C1-C2-C3-C4 118°; C2-C3-C4-C5 -65°; C3-C4-C5-C6 -66°; C4-C5-C6-C7 118°; C4-C5-C8-C9 -63° | 0.00 |
| 2 | C1-C2-C3-C4 117°; C2-C3-C4-C5 -63°; C3-C4-C5-C6 -67°; C4-C5-C6-C7 -23°; C4-C5-C8-C9 56° | 1.17 |
| 3 | C1-C2-C3-C4 108°; C2-C3-C4-C5 78°; C3-C4-C5-C6 -69°; C4-C5-C6-C7 125°; C4-C5-C8-C9 -180° | 1.74 |
| 4 | C1-C2-C3-C4 120°; C2-C3-C4-C5 -171°; C3-C4-C5-C6 -136°; C4-C5-C6-C7 122°; C4-C5-C8-C9 -54° | 1.82 |
| 5 | C1-C2-C3-C4 116°; C2-C3-C4-C5 -160°; C3-C4-C5-C6 -56°; C4-C5-C6-C7 130°; C4-C5-C8-C9 -170° | 2.09 |

**C=C[C@H](C[C@H](C=C)C(C)(C)C)c1ccco1**

| conformer | shape | relative energy (kcal/mol) |
| --- | --- | --- |
| 1 | C1-C2-C3-C4 -114°; C2-C3-C4-C5 178°; C3-C4-C5-C6 -67°; C4-C5-C6-C7 115°; C4-C5-C8-C9 -65° | 0.00 |
| 2 | C1-C2-C3-C4 1°; C2-C3-C4-C5 178°; C3-C4-C5-C6 -63°; C4-C5-C6-C7 119°; C4-C5-C8-C9 62° | 0.58 |
| 3 | C1-C2-C3-C4 3°; C2-C3-C4-C5 175°; C3-C4-C5-C6 -73°; C4-C5-C6-C7 110°; C4-C5-C8-C9 -68° | 1.06 |
| 4 | C1-C2-C3-C4 3°; C2-C3-C4-C5 176°; C3-C4-C5-C6 -68°; C4-C5-C6-C7 -23°; C4-C5-C8-C9 176° | 2.30 |
| 5 | C1-C2-C3-C4 6°; C2-C3-C4-C5 72°; C3-C4-C5-C6 -136°; C4-C5-C6-C7 123°; C4-C5-C8-C9 -171° | 2.66 |